## Calculated isomers (gas phase, 298.15 K)

### C11H12 (±0.9 kJ/mol)

isomer: relative enthalpy (kJ/mol)
- C=Cc1cccc(/C=C\C)c1: 8
- C=Cc1cccc(/C=C/C)c1: 0

### C8H13N3O (±0.9 kJ/mol)

- C[C@@H]1CC[C@H](NO)c2[nH]cnc21: 3
- C[C@@H]1CC[C@@H](NO)c2[nH]cnc21: 0

### C3H4N4 (±1.4 kJ/mol)

- C1Nc2[nH]nnc21: 397
- C=Cn1cnnn1: 247
- Nc1cnnnc1: 225
- C=Cc1nnn[nH]1: 221
- Nc1cnncn1: 129
- Nc1ncncn1: 0

### C11H13NO2S (±3 kJ/mol)

- O=[N+]([O-])[C@@H]1CCCCc2ccccc2S1: 287
- COc1coc(CCCc2cnsc2)c1: 171
- O=C(c1ccsc1)[C@@H]1C[C@H]2CCN[C@H]2O1: 85
- NC(=O)[C@H]1C[C@H](Oc2ccccc2S)C1: 73
- O=C(O[C@@H]1CCCCS1)c1cccnc1: 6
- O=C(O)c1ccccc1S[C@@H]1CCCN1: 0